Computed deprotonation enthalpies of O=S(=O)(O)OCO (gas phase, 298.15 K, from a machine-learned potential, ±0.019 eV)

{"ion_formed": "O=S(=O)([O-])OCO", "atom": "O", "deprotonation_enthalpy_ev": 13.270}